**Computed bond dissociation enthalpies (isolated molecules, 298.15 K, some bonds left out, ±2 kJ/mol)**

COC(=O)C1CCN(N(C)C)C(=O)C1

| bond | radicals formed | bond dissociation enthalpy (kJ/mol) |
| --- | --- | --- |
| N-N | COC(=O)C1CC[N]C(=O)C1 + C[N]C | 288 |
| C-N | C[N]N1CCC(C(=O)OC)CC1=O + methyl radical, [CH3] | 294 |
| C-O | methyl radical, [CH3] + CN(C)N1CCC(C([O])=O)CC1=O | 369 |
| C-H | COC(=O)[C]1CCN(N(C)C)C(=O)C1 + hydrogen atom, [H] | 382 |
| C-H | COC(=O)C1C[CH]N(N(C)C)C(=O)C1 + hydrogen atom, [H] | 383 |
| C-C | CO[C]=O + CN(C)N1CC[CH]CC1=O | 387 |
| C-H | [CH2]N(C)N1CCC(C(=O)OC)CC1=O + hydrogen atom, [H] | 399 |
| C-H | COC(=O)C1[CH]C(=O)N(N(C)C)CC1 + hydrogen atom, [H] | 402 |
| C-H | [CH2]OC(=O)C1CCN(N(C)C)C(=O)C1 + hydrogen atom, [H] | 417 |
| C-H | COC(=O)C1[CH]CN(N(C)C)C(=O)C1 + hydrogen atom, [H] | 419 |
| C-O | methoxy radical, C[O] + CN(C)N1CCC([C]=O)CC1=O | 422 |

CN(C)C(O)C(=O)OCC#N

| bond | radicals formed | bond dissociation enthalpy (kJ/mol) |
| --- | --- | --- |
| C-N | C[N]C + N#CCOC(=O)[CH]O | 283 |
| C-O | CN(C)[CH]C(=O)OCC#N + hydroxyl radical, [OH] | 329 |
| C-H | CN(C)[C](O)C(=O)OCC#N + hydrogen atom, [H] | 334 |
| C-N | methyl radical, [CH3] + C[N]C(O)C(=O)OCC#N | 340 |
| C-C | CN(C)[CH]O + N#CCO[C]=O | 370 |
| C-H | CN(C)C(O)C(=O)O[CH]C#N + hydrogen atom, [H] | 380 |
| C-H | [CH2]N(C)C(O)C(=O)OCC#N + hydrogen atom, [H] | 392 |
| C-O | CN(C)C(O)[C]=O + N#CC[O] | 419 |
| O-H | CN(C)C([O])C(=O)OCC#N + hydrogen atom, [H] | 461 |
| C-C | [CH2]OC(=O)C(O)N(C)C + [C]#N | 476 |

CCCC(=O)C(N)=O

| bond | radicals formed | bond dissociation enthalpy (kJ/mol) |
| --- | --- | --- |
| C-C | CCC[C]=O + N[C]=O | 334 |
| C-C | ethyl radical, [CH2]C + [CH2]C(=O)C(N)=O | 343 |
| C-C | [CH2]CC + NC(=O)[C]=O | 374 |
| C-C | methyl radical, [CH3] + [CH2]CC(=O)C(N)=O | 374 |
| C-H | CC[CH]C(=O)C(N)=O + hydrogen atom, [H] | 376 |
| C-H | C[CH]CC(=O)C(N)=O + hydrogen atom, [H] | 412 |
| C-N | CCCC(=O)[C]=O + amino radical, [NH2] | 424 |
| C-H | [CH2]CCC(=O)C(N)=O + hydrogen atom, [H] | 425 |
| N-H | CCCC(=O)C([NH])=O + hydrogen atom, [H] | 490 |

C=CC=NS(C)=O

| bond | radicals formed | bond dissociation enthalpy (kJ/mol) |
| --- | --- | --- |
| N-S | C=CC=[N] + C[S]=O | 207 |
| C-S | C=CC=N[S]=O + methyl radical, [CH3] | 218 |
| C-H | [CH2]S(=O)N=CC=C + hydrogen atom, [H] | 432 |
| C-H | C=[C]C=NS(C)=O + hydrogen atom, [H] | 439 |
| C-H | [CH]=CC=NS(C)=O + hydrogen atom, [H] | 470 |